Calculated enthalpies of isomers of C11H12F3NO3 (gas phase, 298.15 K, machine-learned potential, ±0.8 kcal/mol)

isomer,ΔH relative to the lowest isomer listed (kcal/mol)
CC(=O)N[C@@H](CC(F)(F)F)Oc1ccccc1O,0.0
CCNCc1ccc(C(=O)O)cc1OC(F)(F)F,4.7
Nc1ccc(CC(=O)C[C@@H](O)OC(F)(F)F)cc1,5.6
COc1ccc(CC(=O)NCOC(F)(F)F)cc1,11.4
CO/C(COC(F)(F)F)=N/COc1ccccc1,39.3
COC(=O)[C@@H]1CC[C@H]1Oc1ccn(C(F)(F)F)c1,42.6